# Computed conformers (gas phase, atoms numbered as in the SMILES, hydrogens last, machine-learned potential, ±0.004 eV)

## CC(=O)c1[nH]c(CN)nc1NCC(N)=O

conformer: shape | relative energy (eV)
- 1: C1-C2-C4-N5 1°; N5-C6-C7-N8 19°; C6-C7-N8-H22 83°; N9-C10-N11-C12 19°; C10-N11-C12-C13 -88°; hydrogen bond N11-H···O3 2.15 Å | 0.000
- 2: C1-C2-C4-N5 -1°; N5-C6-C7-N8 -19°; C6-C7-N8-H22 159°; N9-C10-N11-C12 -15°; C10-N11-C12-C13 91°; hydrogen bond N11-H···O3 2.14 Å | 0.001
- 3: C1-C2-C4-N5 1°; N5-C6-C7-N8 -21°; C6-C7-N8-H22 161°; N9-C10-N11-C12 15°; C10-N11-C12-C13 -94°; hydrogen bond N11-H···O3 2.14 Å | 0.003
- 4: C1-C2-C4-N5 -180°; N5-C6-C7-N8 -139°; C6-C7-N8-H22 61°; N9-C10-N11-C12 -17°; C10-N11-C12-C13 -160°; hydrogen bond N11-H···O15 2.13 Å | 0.109
- 5: C1-C2-C4-N5 -1°; N5-C6-C7-N8 -128°; C6-C7-N8-H22 -57°; N9-C10-N11-C12 -11°; C10-N11-C12-C13 88°; hydrogen bond N11-H···O3 2.14 Å; hydrogen bond N14-H···N9 2.09 Å | 0.117

## CC(=O)c1[nH]c(NC(=O)CS(N)(=O)=O)c(C(=O)O)c1C(F)F

- 1: C1-C2-C4-N5 -180°; N5-C6-N7-C8 1°; C6-N7-C8-O9 0°; N7-C8-C10-S11 56°; C8-C10-S11-N12 52°; hydrogen bond N5-H···O9 2.06 Å; hydrogen bond N7-H···O14 2.21 Å; hydrogen bond N7-H···O17 2.02 Å | 0.000
- 2: C1-C2-C4-N5 179°; N5-C6-N7-C8 1°; C6-N7-C8-O9 2°; N7-C8-C10-S11 55°; C8-C10-S11-N12 177°; hydrogen bond N5-H···O9 2.07 Å; hydrogen bond N7-H···O13 2.22 Å; hydrogen bond N7-H···O17 2.01 Å | 0.035
- 3: C1-C2-C4-N5 -180°; N5-C6-N7-C8 4°; C6-N7-C8-O9 -3°; N7-C8-C10-S11 -106°; C8-C10-S11-N12 -64°; hydrogen bond N5-H···O9 2.07 Å | 0.047
- 4: C1-C2-C4-N5 180°; N5-C6-N7-C8 -1°; C6-N7-C8-O9 1°; N7-C8-C10-S11 116°; C8-C10-S11-N12 65°; hydrogen bond N5-H···O9 2.10 Å; hydrogen bond N7-H···O17 1.93 Å; hydrogen bond N12-H···O9 2.28 Å | 0.062
- 5: C1-C2-C4-N5 1°; N5-C6-N7-C8 0°; C6-N7-C8-O9 1°; N7-C8-C10-S11 50°; C8-C10-S11-N12 178°; hydrogen bond N5-H···O9 1.96 Å; hydrogen bond N7-H···O14 2.14 Å | 0.245

## CC(=O)c1[nH]cc2c1CCC2

conformer: shape; relative energy (eV)
- 1: C1-C2-C4-N5 180°; 0.000
- 2: C1-C2-C4-N5 0°; 0.177

## CC(=O)c1[nH]cc2cnccc12

- 1: C1-C2-C4-N5 -180°; 0.000
- 2: C1-C2-C4-N5 0°; 0.179